# Vibrations, calculated (gas phase, harmonic)

## NCc1cnccc1CC[C@@H]1SCO[C@@H]2CSCC[C@H]12, C15H22N2OS2

Harmonic vibrations (cm^-1): 8, 31, 38, 61, 93, 99, 125, 130, 142, 182, 194, 259, 261, 276, 283, 307, 315, 337, 346, 374, 410, 425, 445, 451, 482, 502, 548, 597, 638, 644, 662, 689, 728, 733, 751, 757, 770, 783, 826, 831, 842, 880, 895, 918, 919, 945, 952, 955, 988, 995, 1006, 1022, 1044, 1063, 1080, 1090, 1102, 1114, 1123, 1133, 1143, 1169, 1186, 1197, 1211, 1224, 1226, 1244, 1262, 1271, 1275, 1291, 1296, 1308, 1323, 1334, 1338, 1344, 1350, 1365, 1372, 1387, 1398, 1399, 1401, 1412, 1443, 1469, 1473, 1481, 1487, 1488, 1494, 1508, 1528, 1606, 1639, 1677, 2964, 3004, 3011, 3020, 3035, 3040, 3042, 3058, 3063, 3070, 3082, 3089, 3098, 3109, 3118, 3128, 3136, 3145, 3170, 3190, 3469, 3562
Zero-point energy: 940 kJ/mol
Entropy at 298.15 K (vibrations below 60 cm^-1 counted as 60): 586.6 J/(mol K)
Rotational constants (GHz): 0.542, 0.160, 0.146

## NCc1cnccc1CC[C@@H]1SCO[C@H]2CSCC[C@@H]21, C15H22N2OS2

Harmonic vibrations (cm^-1): 22, 28, 37, 64, 81, 89, 120, 125, 156, 182, 190, 210, 243, 249, 279, 304, 329, 336, 349, 383, 387, 400, 413, 436, 481, 489, 551, 573, 594, 636, 668, 685, 696, 726, 761, 784, 793, 804, 814, 843, 846, 860, 880, 916, 951, 970, 974, 991, 994, 1004, 1010, 1031, 1052, 1054, 1073, 1085, 1089, 1107, 1112, 1138, 1144, 1158, 1166, 1210, 1216, 1221, 1232, 1256, 1261, 1270, 1273, 1278, 1283, 1302, 1319, 1328, 1335, 1338, 1344, 1352, 1358, 1384, 1394, 1398, 1418, 1428, 1448, 1470, 1476, 1483, 1489, 1503, 1504, 1529, 1536, 1614, 1643, 1656, 3006, 3014, 3024, 3029, 3035, 3039, 3039, 3041, 3042, 3063, 3076, 3080, 3084, 3097, 3110, 3118, 3134, 3159, 3166, 3184, 3490, 3578
Zero-point energy: 939 kJ/mol
Entropy at 298.15 K (vibrations below 60 cm^-1 counted as 60): 593.7 J/(mol K)
Rotational constants (GHz): 0.479, 0.152, 0.133

## NCc1cnccc1CC[C@@H]1SCO[C@H]2CSCC[C@H]21, C15H22N2OS2

Harmonic vibrations (cm^-1): 21, 30, 41, 79, 87, 93, 130, 145, 156, 168, 178, 235, 263, 271, 303, 317, 325, 337, 345, 367, 392, 420, 424, 457, 473, 541, 562, 593, 628, 639, 671, 683, 693, 728, 743, 753, 785, 815, 830, 835, 848, 862, 888, 913, 951, 954, 962, 991, 999, 1004, 1012, 1024, 1047, 1054, 1067, 1079, 1086, 1095, 1102, 1124, 1160, 1165, 1188, 1209, 1215, 1222, 1230, 1238, 1258, 1268, 1276, 1288, 1300, 1308, 1310, 1321, 1332, 1348, 1349, 1354, 1372, 1378, 1391, 1401, 1412, 1423, 1450, 1456, 1473, 1477, 1485, 1490, 1505, 1523, 1530, 1609, 1643, 1657, 2961, 2989, 3001, 3007, 3020, 3023, 3029, 3040, 3050, 3061, 3072, 3078, 3099, 3109, 3114, 3115, 3132, 3147, 3167, 3183, 3496, 3584
Zero-point energy: 940 kJ/mol
Entropy at 298.15 K (vibrations below 60 cm^-1 counted as 60): 585.9 J/(mol K)
Rotational constants (GHz): 0.534, 0.143, 0.142

## BCCl, CH4BCl

Harmonic vibrations (cm^-1): 208, 553, 633, 682, 963, 1009, 1017, 1089, 1162, 1253, 1481, 2617, 2710, 3133, 3215
Zero-point energy: 130 kJ/mol
Entropy at 298.15 K (vibrations below 60 cm^-1 counted as 60): 272.8 J/(mol K)
Rotational constants (GHz): 21.718, 8.350, 6.634

## CC(=O)[C@@H]1C[C@H](CN)CCC1=O, C9H15NO2

Harmonic vibrations (cm^-1): 44, 73, 78, 108, 127, 142, 188, 214, 244, 249, 289, 342, 403, 434, 471, 484, 520, 589, 627, 703, 755, 814, 835, 857, 902, 943, 958, 986, 1005, 1008, 1047, 1073, 1092, 1107, 1125, 1144, 1170, 1190, 1208, 1257, 1276, 1289, 1320, 1324, 1344, 1347, 1368, 1390, 1397, 1406, 1431, 1474, 1476, 1490, 1493, 1509, 1517, 1661, 1765, 1779, 2973, 2986, 3007, 3022, 3032, 3043, 3044, 3061, 3091, 3115, 3119, 3122, 3166, 3504, 3591
Zero-point energy: 615 kJ/mol
Entropy at 298.15 K (vibrations below 60 cm^-1 counted as 60): 467.1 J/(mol K)
Rotational constants (GHz): 1.700, 0.558, 0.456